# Isomers (computed, isolated molecules, 298.15 K)

## C13H16BrN3O3 (±4 kJ/mol)

isomer: relative enthalpy (kJ/mol)
- COC[C@@](C)(CBr)c1ccc2nc(C(=O)O)[nH]c2c1N: 0
- C#C[C@@]1([C@H](Nc2[nH]ccc2Br)C(=O)O)CNCCOC1: 286
- C[C@@]12CCOC[C@@H]1CC[C@](Br)(Oc1cnno1)[C@H]2C#N: 301

## C13H13N3 (±3 kJ/mol)

- CNc1n[nH]c2cc3ccccc3c(C)c12: 0
- N=C(Cc1ccc(N)cc1)c1ccncc1: 4
- c1ccc(Cc2nncc3c2CCC3)nc1: 67
- C(=C\[C@@H]1CCc2ncccc21)/c1ccn[nH]1: 69

## C8H14N2O4 (±1 kJ/mol)

- CN(N)C1C[C@@H](C(=O)O)[C@H](C(=O)O)C1: 0
- CN(N)[C@H]1C[C@H](C(=O)O)[C@H](C(=O)O)C1: 4
- CN(N)[C@@H]1C[C@H](C(=O)O)[C@H](C(=O)O)C1: 7

## C10H15N5O (±1.1 kJ/mol)

- NC(=O)c1cn[nH]c1/N=C/[C@@H]1CCCNC1: 0
- NC(=O)c1cn[nH]c1/N=C\[C@@H]1CCCNC1: 7

## C8H13NO4 (±2 kJ/mol)

- CC(=O)CCNC(=O)COC(C)=O: 0
- C=C[C@@H](OC(=O)CCN)C(=O)OC: 122
- CON1CC[C@@H](OC(C)=O)CC1=O: 192
- CC(=O)O[C@@H]1CCCC[C@H]1[N+](=O)[O-]: 261

## C13H16O2 (±3 kJ/mol)

- C=C(C)[C@@H](Cc1ccccc1)OC(C)=O: 0
- C=CC[C@@H](Cc1ccccc1)OC(C)=O: 7
- C=CCC[C@@H](OC(C)=O)c1ccccc1: 14
- CC(=O)O[C@@H](CC1CC1)c1ccccc1: 39
- C=C(CO)CO/C=C\c1ccc(C)cc1: 150
- C=C(CO/C=C/CO)Cc1ccccc1: 157
- C=C(CO)CO/C=C/Cc1ccccc1: 169
- C=C(CO/C=C\OC)Cc1ccccc1: 212